Calculated positions (Å) and forces (kcal/mol/Å, ±0.2), a distorted molecule. Atoms in the order of the SMILES, hydrogens last

C#C[C@H]1C(=O)OC[C@@H]1CCl

Energy above the relaxed shape: 5.4 kcal/mol

atom  x (Å)   y (Å)   z (Å)   Fx (kcal/mol/Å)  Fy (kcal/mol/Å)  Fz (kcal/mol/Å)
C1    -2.413  0.221   1.928   0.9              -0.2             -1.0
C2    -1.708  0.037   0.969   -0.2             0.2              0.2
C3    -0.813  -0.178  -0.153  -1.1             1.6              -2.1
C4    -1.168  0.630   -1.403  -0.8             -0.7             1.2
O5    -2.247  0.926   -1.809  -0.1             0.2              -0.4
O6    -0.020  0.969   -2.040  0.9              -0.3             1.4
C7    1.125   0.472   -1.330  3.6              -4.0             2.1
C8    0.640   0.227   0.093   -2.7             -8.3             20.3
C9    1.423   -0.759  0.991   60.3             23.0             -115.7
Cl10  1.535   -2.373  0.172   -3.1             4.8              9.4
H11   -3.053  0.384   2.758   -0.6             0.2              0.8
H12   -0.843  -1.230  -0.454  0.3              0.1              0.0
H13   1.906   1.224   -1.397  0.1              0.2              0.0
H14   1.461   -0.451  -1.803  0.1              0.0              -0.3
H15   0.640   1.174   0.638   -1.0             1.5              -0.9
H16   1.018   -0.876  1.897   -35.0            -10.7            76.3
H17   2.484   -0.406  1.021   -21.4            -7.6             8.7